# Electron affinities of radicals (calculated, gas phase, 298.15 K, ±2 kJ/mol)

radical	anion	electron affinity (kJ/mol)
CC(=O)[C]1CN(C=O)CCO1	CC(=O)[C-]1CN(C=O)CCO1	178
CC(=O)[C]1CN(C(N)=O)CCO1	CC(=O)[C-]1CN(C(N)=O)CCO1	206
[CH2]C(=O)C1CN(C=O)CCO1	[CH2-]C(=O)C1CN(C=O)CCO1	222
[CH2]C(=O)C1CN(C(N)=O)CCO1	[CH2-]C(=O)C1CN(C(N)=O)CCO1	258
CC(=O)C1CN(C([NH])=O)CCO1	CC(=O)C1CN(C([NH-])=O)CCO1	283